Conformers, computed (isolated molecules, atoms numbered as in the SMILES, hydrogens last, from a machine-learned potential, ±0.1 kcal/mol)

C[C@H](CCCC[C@H]1CC[C@H]2CCN[C@@H]12)c1nnnc2ccccc12:

conformer	shape	relative energy (kcal/mol)
1	C1-C2-C3-C4 170°; C2-C3-C4-C5 163°; C3-C4-C5-C6 -61°; C4-C5-C6-C7 -48°; C5-C6-C7-C8 -179°	0.00
2	C1-C2-C3-C4 177°; C2-C3-C4-C5 -179°; C3-C4-C5-C6 -179°; C4-C5-C6-C7 177°; C5-C6-C7-C8 65°	1.35
3	C1-C2-C3-C4 158°; C2-C3-C4-C5 63°; C3-C4-C5-C6 60°; C4-C5-C6-C7 -168°; C5-C6-C7-C8 175°	1.95
4	C1-C2-C3-C4 60°; C2-C3-C4-C5 58°; C3-C4-C5-C6 174°; C4-C5-C6-C7 177°; C5-C6-C7-C8 64°	2.61
5	C1-C2-C3-C4 173°; C2-C3-C4-C5 173°; C3-C4-C5-C6 62°; C4-C5-C6-C7 180°; C5-C6-C7-C8 179°	2.69

C[C@H](CCCC[C@H]1CC[C@@H]2CCN[C@H]12)c1nnnc2ccccc12:

conformer	shape	relative energy (kcal/mol)
1	C1-C2-C3-C4 -91°; C2-C3-C4-C5 60°; C3-C4-C5-C6 -175°; C4-C5-C6-C7 163°; C5-C6-C7-C8 179°	0.00
2	C1-C2-C3-C4 64°; C2-C3-C4-C5 63°; C3-C4-C5-C6 178°; C4-C5-C6-C7 178°; C5-C6-C7-C8 179°	1.17
3	C1-C2-C3-C4 177°; C2-C3-C4-C5 -174°; C3-C4-C5-C6 -175°; C4-C5-C6-C7 -62°; C5-C6-C7-C8 -178°	1.22
4	C1-C2-C3-C4 59°; C2-C3-C4-C5 57°; C3-C4-C5-C6 171°; C4-C5-C6-C7 -69°; C5-C6-C7-C8 -179°	1.23
5	C1-C2-C3-C4 62°; C2-C3-C4-C5 176°; C3-C4-C5-C6 178°; C4-C5-C6-C7 179°; C5-C6-C7-C8 177°	1.79

C[C@H](CCCC[C@H]1CC[C@@H]2CCN[C@@H]12)c1nnnc2ccccc12:

conformer	shape	relative energy (kcal/mol)
1	C1-C2-C3-C4 -62°; C2-C3-C4-C5 -79°; C3-C4-C5-C6 -57°; C4-C5-C6-C7 -160°; C5-C6-C7-C8 171°	0.00
2	C1-C2-C3-C4 63°; C2-C3-C4-C5 57°; C3-C4-C5-C6 60°; C4-C5-C6-C7 -175°; C5-C6-C7-C8 68°	1.10
3	C1-C2-C3-C4 178°; C2-C3-C4-C5 89°; C3-C4-C5-C6 -155°; C4-C5-C6-C7 180°; C5-C6-C7-C8 75°	2.03
4	C1-C2-C3-C4 -179°; C2-C3-C4-C5 -54°; C3-C4-C5-C6 -54°; C4-C5-C6-C7 -54°; C5-C6-C7-C8 172°	2.48
5	C1-C2-C3-C4 68°; C2-C3-C4-C5 176°; C3-C4-C5-C6 68°; C4-C5-C6-C7 179°; C5-C6-C7-C8 166°	2.62

O=C(O)CC(=O)c1cccc(-c2ccccc2)c1:

conformer	shape	relative energy (kcal/mol)
1	O1-C2-O3-H19 -179°; O1-C2-C4-C5 177°; C2-C4-C5-O6 4°; C4-C5-C7-C8 0°; C10-C11-C12-C13 -141°; hydrogen bond O3-H···O6 1.70 Å	0.00
2	O1-C2-O3-H19 -180°; O1-C2-C4-C5 179°; C2-C4-C5-O6 1°; C4-C5-C7-C8 179°; C10-C11-C12-C13 -39°; hydrogen bond O3-H···O6 1.70 Å	0.01
3	O1-C2-O3-H19 0°; O1-C2-C4-C5 -128°; C2-C4-C5-O6 -119°; C4-C5-C7-C8 8°; C10-C11-C12-C13 143°	0.63
4	O1-C2-O3-H19 4°; O1-C2-C4-C5 -96°; C2-C4-C5-O6 -3°; C4-C5-C7-C8 -1°; C10-C11-C12-C13 -39°	0.89